Computed reaction energies (isolated molecules, 298.15 K, ±0.6 kcal/mol)

reaction	type	heat of reaction (kcal/mol)	Gibbs energy of reaction (kcal/mol)	log10 K
ClCC=CC1CCC1 + hydrogen chloride, Cl -> ClCCC(Cl)C1CCC1	addition of hydrogen chloride to the C=C bond	-17.4	-6.2	4.6
ClCC=CC1CCC1 + hydrogen bromide, Br -> ClCC(Br)CC1CCC1	addition of hydrogen bromide to the C=C bond	-17.7	-6.5	4.8
ClCC=CC1CCC1 + 1,3-butadiene, C=CC=C -> ClCC1CC=CCC1C1CCC1	Diels-Alder reaction with 1,3-butadiene	-39.4	-23.7	17.3
ClCC=CC1CCC1 + methane, C -> C=CCCl + methylcyclobutane, CC1CCC1	exchange of groups with methane	5.8	3.9	-2.9
CC(C)CC(O)O + methane, C -> CCC(C)C + OCO	exchange of groups with methane	8.2	6.5	-4.8
CC(C)CC(O)O -> CC(C)CC(=O)O + hydrogen, [H][H]	loss of hydrogen from the alcohol	0.9	-7.7	5.7
CC(C)CC(O)O + chlorine, ClCl -> CC(CCl)CC(O)O + hydrogen chloride, Cl	chlorination of a saturated carbon	-29.0	-28.2	20.7
CC(C)CC(O)O -> CC(C)C=CO + water, O	loss of water	15.6	4.2	-3.1